# Effects of one substituent, calculated (gas phase, 298.15 K, machine-learned potential, ±0.5 kcal/mol)

## Bond dissociation enthalpy

substituent: molecule; product; bond dissociation enthalpy (kcal/mol)
4-aminophenyl: Nc1ccc(C(Cl)CC(=O)O)cc1; Nc1ccc(C(Cl)[CH]C(=O)O)cc1 + [H]; 95.0
H: O=C(O)CCCl; O=C(O)[CH]CCl + [H]; 95.3
methyl: CC(Cl)CC(=O)O; CC(Cl)[CH]C(=O)O + [H]; 95.3
cyclobutyl: O=C(O)CC(Cl)C1CCC1; O=C(O)[CH]C(Cl)C1CCC1 + [H]; 95.7
chloro: O=C(O)CC(Cl)Cl; O=C(O)[CH]C(Cl)Cl + [H]; 95.8
carboxymethyl: O=C(O)CC(Cl)CC(=O)O; O=C(O)[CH]C(Cl)CC(=O)O + [H]; 96.1

## Deprotonation enthalpy

substituent: molecule; product; deprotonation enthalpy (kcal/mol)
nitro: O=C(O)c1cc([N+](=O)[O-])n[nH]1; O=C(O)c1cc([N+](=O)[O-])n[n-]1; 323.7
acetoxy: CC(=O)Oc1cc(C(=O)O)[nH]n1; CC(=O)Oc1cc(C(=O)O)[n-]n1; 334.6
ethynyl: C#Cc1cc(C(=O)O)[nH]n1; C#Cc1cc(C(=O)O)[n-]n1; 335.6
fluoro: O=C(O)c1cc(F)n[nH]1; O=C(O)c1cc(F)n[n-]1; 337.1
mercapto: O=C(O)c1cc(S)n[nH]1; O=C(O)c1cc(S)n[n-]1; 337.2
phenyl: O=C(O)c1cc(-c2ccccc2)n[nH]1; O=C(O)c1cc(-c2ccccc2)n[n-]1; 337.5
vinyl: C=Cc1cc(C(=O)O)[nH]n1; C=Cc1cc(C(=O)O)[n-]n1; 340.2
benzyl: O=C(O)c1cc(Cc2ccccc2)n[nH]1; O=C(O)c1cc(Cc2ccccc2)n[n-]1; 340.6
hydroxy: O=C(O)c1cc(O)n[nH]1; O=C(O)c1cc(O)n[n-]1; 341.4
H: O=C(O)c1ccn[nH]1; O=C(O)c1ccn[n-]1; 343.1
cyclopropyl: O=C(O)c1cc(C2CC2)n[nH]1; O=C(O)c1cc(C2CC2)n[n-]1; 343.6

## Oxime formation with NO

substituent: molecule; product; reaction enthalpy (kcal/mol)
methoxy: C#CCC(C=O)OC; C#CCC(C=NO)OC + O; -14.9
fluoromethyl: C#CCC(C=O)CF; C#CCC(C=NO)CF + O; -13.5
amino: C#CCC(N)C=O; C#CCC(N)C=NO + O; -13.2
4-fluorophenyl: C#CCC(C=O)c1ccc(F)cc1; C#CCC(C=NO)c1ccc(F)cc1 + O; -12.8
H: C#CCCC=O; C#CCCC=NO + O; -12.6
4-methoxyphenyl: C#CCC(C=O)c1ccc(OC)cc1; C#CCC(C=NO)c1ccc(OC)cc1 + O; -12.5
methoxymethyl: C#CCC(C=O)COC; C#CCC(C=NO)COC + O; -12.1